Effects of one substituent (computed, gas phase, 298.15 K, ±2 kJ/mol)

**Bond dissociation enthalpy**

substituent,molecule,product,bond dissociation enthalpy (kJ/mol)
isopropyl,CC(C)c1ncccc1CO,CC(C)c1ncc[c]c1CO + [H],466.9
ethyl,CCc1ncccc1CO,CCc1ncc[c]c1CO + [H],467.3
vinyl,C=Cc1ncccc1CO,C=Cc1ncc[c]c1CO + [H],468.3
dimethylamino,CN(C)c1ncccc1CO,CN(C)c1ncc[c]c1CO + [H],468.8
aminomethyl,NCc1ncccc1CO,NCc1ncc[c]c1CO + [H],469.6
cyclopropyl,OCc1cccnc1C1CC1,OCc1[c]ccnc1C1CC1 + [H],469.6
methylthio,CSc1ncccc1CO,CSc1ncc[c]c1CO + [H],469.9
benzyl,OCc1cccnc1Cc1ccccc1,OCc1[c]ccnc1Cc1ccccc1 + [H],469.9
hydroxymethyl,OCc1cccnc1CO,OCc1[c]ccnc1CO + [H],470.6
acetyl,CC(=O)c1ncccc1CO,CC(=O)c1ncc[c]c1CO + [H],470.7
mercapto,OCc1cccnc1S,OCc1[c]ccnc1S + [H],471.1
methoxycarbonyl,COC(=O)c1ncccc1CO,COC(=O)c1ncc[c]c1CO + [H],471.4
formyl,O=Cc1ncccc1CO,O=Cc1ncc[c]c1CO + [H],471.5
methylsulfonyl,CS(=O)(=O)c1ncccc1CO,CS(=O)(=O)c1ncc[c]c1CO + [H],472.3
carboxy,O=C(O)c1ncccc1CO,O=C(O)c1ncc[c]c1CO + [H],472.7
trifluoromethyl,OCc1cccnc1C(F)(F)F,OCc1[c]ccnc1C(F)(F)F + [H],473.1
nitro,O=[N+]([O-])c1ncccc1CO,O=[N+]([O-])c1ncc[c]c1CO + [H],474.4
hydroxy,OCc1cccnc1O,OCc1[c]ccnc1O + [H],475.0
chloro,OCc1cccnc1Cl,OCc1[c]ccnc1Cl + [H],475.7
fluoro,OCc1cccnc1F,OCc1[c]ccnc1F + [H],477.5

**Proton affinity**

substituent,molecule,product,proton affinity (kJ/mol)
nitro,CSc1cccc([N+](=O)[O-])n1,CSc1cccc([N+](=O)[O-])[nH+]1,886.7
fluoro,CSc1cccc(F)n1,CSc1cccc(F)[nH+]1,893.9
trifluoromethyl,CSc1cccc(C(F)(F)F)n1,CSc1cccc(C(F)(F)F)[nH+]1,895.2
methylsulfonyl,CSc1cccc(S(C)(=O)=O)n1,CSc1cccc(S(C)(=O)=O)[nH+]1,907.9
hydroxy,CSc1cccc(O)n1,CSc1cccc(O)[nH+]1,921.4
carboxy,CSc1cccc(C(=O)O)n1,CSc1cccc(C(=O)O)[nH+]1,924.3
formyl,CSc1cccc(C=O)n1,CSc1cccc(C=O)[nH+]1,925.9
mercapto,CSc1cccc(S)n1,CSc1cccc(S)[nH+]1,926.3
H,CSc1ccccn1,CSc1cccc[nH+]1,936.9
ethynyl,C#Cc1cccc(SC)n1,C#Cc1cccc(SC)[nH+]1,937.0
acetoxy,CSc1cccc(OC(C)=O)n1,CSc1cccc(OC(C)=O)[nH+]1,943.7
vinyl,C=Cc1cccc(SC)n1,C=Cc1cccc(SC)[nH+]1,945.4
amino,CSc1cccc(N)n1,CSc1cccc(N)[nH+]1,950.9
cyclopropyl,CSc1cccc(C2CC2)n1,CSc1cccc(C2CC2)[nH+]1,951.8
ethyl,CCc1cccc(SC)n1,CCc1cccc(SC)[nH+]1,954.7
hydroxymethyl,CSc1cccc(CO)n1,CSc1cccc(CO)[nH+]1,956.9
isopropyl,CSc1cccc(C(C)C)n1,CSc1cccc(C(C)C)[nH+]1,957.2
acetamido,CSc1cccc(NC(C)=O)n1,CSc1cccc(NC(C)=O)[nH+]1,963.6
dimethylamino,CSc1cccc(N(C)C)n1,CSc1cccc(N(C)C)[nH+]1,974.1
aminomethyl,CSc1cccc(CN)n1,CSc1cccc(CN)[nH+]1,980.9